# Isomers (computed, isolated molecules, 298.15 K, machine-learned potential, ±0.4 kcal/mol)

## C8H9FOS

isomer: relative enthalpy (kcal/mol)
O[C@@H](CS)c1ccc(F)cc1: 0.0
CC(=O)[C@@H](F)Cc1cccs1: 2.8
CC(=O)C[C@@H](F)c1cccs1: 3.2
OCSCc1ccc(F)cc1: 3.4
CSc1cccc(OCF)c1: 6.7
F[C@@H](S)COc1ccccc1: 10.4
CSCOc1cccc(F)c1: 11.0
O/C(=C\c1cccs1)CCF: 12.3
C[S@@](=O)Cc1ccc(F)cc1: 14.2
C[S@@](=O)[C@H](F)c1ccccc1: 18.3
O[C@@H](/C=C/CF)c1cccs1: 22.7
C#CC(=C)[C@@H]1CS[C@@H](F)[C@H]1O: 51.0

## C15H28F2NO4P

COC(=O)C[P@@](CC(F)F)[C@@H]1C[C@H](OC)C[C@H]([C@@H](O)N(C)C)C1: 0.0
COC(=O)C[P@@](CC(F)F)[C@@H]1C[C@@H](OC)C[C@@H]([C@@H](O)N(C)C)C1: 1.3
COC(=O)C[P@@](CC(F)F)[C@@H]1C[C@@H](OC)C[C@H]([C@@H](O)N(C)C)C1: 3.8